# Electron affinities of radicals (computed, isolated molecules, 298.15 K, ±0.6 kcal/mol)

| radical | anion | electron affinity (kcal/mol) |
| --- | --- | --- |
| CCc1cc2cccc([N]C(C)=O)c2[nH]1 | CCc1cc2cccc([N-]C(C)=O)c2[nH]1 | 62.0 |
| [CH2]C(=O)Nc1cccc2cc(CC)[nH]c12 | [CH2-]C(=O)Nc1cccc2cc(CC)[nH]c12 | 52.3 |
| CCC1=Cc2cccc(NC(C)=O)c2[N]1 | CCc1cc2cccc(NC(C)=O)c2[n-]1 | 61.6 |
| [CH2]C(=O)Oc1cccc2cc(CC)[nH]c12 | [CH2-]C(=O)Oc1cccc2cc(CC)[nH]c12 | 56.8 |
| CCC1=Cc2cccc(OC(C)=O)c2[N]1 | CCc1cc2cccc(OC(C)=O)c2[n-]1 | 63.8 |
| [CH2]S(=O)(=O)c1cccc2cc(CC)[nH]c12 | [CH2-]S(=O)(=O)c1cccc2cc(CC)[nH]c12 | 56.5 |
| CCC1=Cc2cccc(S(C)(=O)=O)c2[N]1 | CCc1cc2cccc(S(C)(=O)=O)c2[n-]1 | 71.3 |
| CCC1=Cc2cccc(SC)c2[N]1 | CCc1cc2cccc(SC)c2[n-]1 | 60.0 |
| CCc1cccc2c1[N]C(c1ccccc1)=C2 | CCc1cccc2cc(-c3ccccc3)[n-]c12 | 61.3 |
| CCc1cccc2c1[N]C(Br)=C2 | CCc1cccc2cc(Br)[n-]c12 | 64.8 |